**Geometry (computed, gas phase, Å, at the energy minimum)**

27
C13H14
C -0.251 1.612 -2.049
C 1.684 -1.656 1.289
H -1.487 2.289 2.849
H -0.031 2.241 -1.188
H -0.917 2.160 -2.717
C -0.015 0.033 0.757
C -1.164 -0.567 -2.869
C -0.850 1.086 1.215
C 0.012 0.857 3.460
H 2.312 -2.885 -0.331
H -1.881 -0.053 -3.508
C -0.839 1.486 2.527
C 1.672 -2.074 -0.013
H 0.686 1.429 -2.577
H 0.831 -1.814 -1.971
H -1.510 1.585 0.522
H -1.844 0.488 -1.163
C 0.830 -0.163 3.052
H 1.487 -0.656 3.756
H -0.262 -0.728 -3.459
C 0.838 -0.598 1.703
C 0.821 -1.453 -0.953
C -0.011 -0.415 -0.605
C -0.880 0.279 -1.633
H -1.578 -1.539 -2.603
H 2.331 -2.124 2.018
H 0.014 1.180 4.491

Structure: CC(C)c1cccc2ccccc12

24
C12H12
H 2.817 -0.032 -1.381
C -0.662 -2.102 1.148
C -3.108 0.533 0.198
C -2.284 1.403 -0.546
C 1.490 -1.536 0.227
C -1.209 -0.925 0.582
C -2.579 -0.606 0.746
C -0.953 1.118 -0.722
H -3.204 -1.283 1.314
H 2.917 1.382 0.660
C 1.940 0.540 -1.077
H 1.079 -3.301 1.403
H -4.156 0.765 0.330
C -0.373 -0.051 -0.165
H -2.703 2.300 -0.979
H -1.308 -2.756 1.719
C 0.662 -2.402 0.972
H 3.046 2.387 -0.786
H 1.529 2.312 0.114
H -0.338 1.796 -1.295
C 2.384 1.729 -0.225
H 1.471 0.897 -1.995
C 1.007 -0.379 -0.336
H 2.535 -1.788 0.094

Structure: CCc1cccc2ccccc12

25
C12H12O
C -0.504 -1.517 -0.737
C 1.419 -0.931 1.429
C 0.012 -0.207 -0.570
H -0.646 0.278 2.571
H -2.447 -1.037 -3.474
C 0.935 0.124 0.468
C -0.171 -0.544 3.112
C -0.398 0.807 -1.476
C -1.767 -0.798 -2.669
H 1.352 3.431 -0.200
C -1.368 -1.804 -1.764
C 1.393 1.414 0.579
H 2.092 1.660 1.368
H -0.226 2.889 -2.017
H -0.920 -1.067 3.700
H 1.853 -1.771 0.887
C 0.976 2.424 -0.316
C -1.294 0.480 -2.524
H 2.198 -0.498 2.067
H -0.227 -2.289 -0.034
H 0.590 -0.131 3.782
H -1.595 1.260 -3.212
C 0.100 2.125 -1.323
H -1.750 -2.809 -1.879
O 0.394 -1.490 2.231

Structure: COCc1cccc2ccccc12

26
C12H13P
C -1.086 3.261 0.532
H -2.483 1.209 0.294
C 0.309 -0.578 -0.497
C 1.080 1.957 1.701
C 2.453 -1.577 -1.059
H 3.512 -1.471 -1.246
H 0.024 -3.948 -1.032
C -0.496 0.552 -0.136
H -1.774 3.394 -0.302
C -1.695 -1.990 -0.426
H 2.176 0.498 -0.693
H -3.523 -0.995 0.025
C -1.851 0.372 0.034
H -1.630 2.881 1.397
C -0.298 -1.857 -0.621
C 0.501 -2.980 -0.948
C 1.703 -0.474 -0.739
H 0.338 1.658 2.442
H -0.671 4.237 0.781
H -2.146 -2.968 -0.530
C 1.849 -2.848 -1.156
H 1.856 1.195 1.650
H 2.450 -3.712 -1.404
H 1.542 2.895 2.011
C -2.455 -0.896 -0.117
P 0.315 2.186 0.040

Structure: CP(C)c1cccc2ccccc12

22
C11H7F3O
C -2.414 1.306 1.316
H 0.045 -0.863 2.224
C 0.865 0.915 -2.228
F 2.315 -2.836 -0.891
C -0.777 1.103 -0.457
F 2.483 -3.193 1.223
F 0.544 -2.969 0.310
C 1.804 -2.533 0.303
C -1.972 1.653 0.067
O 1.896 -1.220 0.591
C -0.519 -0.164 1.625
C 1.607 -0.000 -1.450
H -2.036 0.125 3.087
C -1.679 0.390 2.102
C -0.046 0.179 0.335
H -3.327 1.733 1.706
C -0.298 1.452 -1.744
H 2.532 -0.420 -1.817
C 1.144 -0.355 -0.215
H -0.867 2.155 -2.338
H -2.529 2.356 -0.539
H 1.228 1.190 -3.208

Structure: FC(F)(F)Oc1cccc2ccccc12

21
C11H7F3
C -0.563 -0.050 2.583
C 1.649 -1.930 0.155
H -1.631 1.632 0.871
H -2.073 2.697 -1.273
C -0.193 0.209 0.086
C 0.109 -0.467 1.306
H -0.916 1.933 -3.333
C -1.116 1.283 -0.010
C -0.708 1.450 -2.389
C 1.003 -1.506 1.335
C 0.189 0.417 -2.325
H 2.349 -2.752 0.198
C -1.364 1.884 -1.218
H 0.699 0.073 -3.215
F -0.313 1.233 2.887
C 0.466 -0.226 -1.094
H 1.213 -2.005 2.269
F -0.164 -0.779 3.628
C 1.386 -1.302 -1.030
F -1.898 -0.175 2.511
H 1.875 -1.619 -1.942

Structure: FC(F)(F)c1cccc2ccccc12